Isomers of C13H12O3, computed (gas phase, 298.15 K, ±0.3 kcal/mol)

isomer: enthalpy above the lowest of these (kcal/mol)
O[C@@H](/C=C/c1ccco1)Oc1ccccc1: 0.0
O[C@@H](/C=C\c1ccco1)Oc1ccccc1: 1.8